## Geometry (computed, gas phase, Å, at the energy minimum)

### CC(C)(C)[C@H](O)CC(=O)CCl, C8H15ClO2

Rotational constants (GHz): 1.604, 0.477, 0.413

26
C8H15ClO2
O -1.430 2.606 -0.804
H -1.980 -2.003 1.297
H 1.655 -1.905 1.852
C -0.320 2.231 -1.117
H -0.606 -2.746 2.131
C -0.630 0.144 0.270
H 0.434 -3.139 -0.072
H 2.066 -0.629 0.717
H -1.159 -1.135 2.596
O -1.914 -0.103 -0.282
H 0.010 4.033 -2.220
H 1.256 1.018 -0.393
H 0.293 0.299 -1.673
C 1.302 -0.970 1.415
Cl 2.001 3.621 -1.026
C -1.011 -1.808 1.750
H 1.219 -0.237 2.219
C 0.234 0.880 -0.746
H -2.305 0.762 -0.442
C 0.122 -2.161 -0.440
H 0.912 2.621 -2.849
H -0.818 -2.281 -0.977
C 0.561 3.137 -1.958
H 0.883 -1.817 -1.141
C -0.046 -1.198 0.734
H -0.730 0.781 1.158

### CC(C)(C)CC(=O)C[C@H](O)B(O)O, C8H17BO4

Rotational constants (GHz): 1.590, 0.354, 0.315

30
C8H17BO4
H -3.471 2.141 -1.065
C -0.894 2.781 -0.501
H -0.092 -1.460 0.473
O 3.238 -3.460 1.668
C 0.758 0.157 -0.634
H 1.129 -4.117 2.673
H -1.619 3.422 0.004
H -0.968 0.753 1.338
C 0.858 -1.214 -0.006
H -0.176 0.969 -2.353
H 3.906 -2.958 1.189
H -0.989 -0.462 -1.695
O 0.965 -3.259 2.277
H -2.245 -0.212 0.584
H -2.519 1.873 -2.527
C -1.481 1.384 -0.684
H -2.589 1.416 1.168
C -2.745 1.477 -1.536
C -1.837 0.796 0.680
C 2.009 -1.337 0.982
H 0.019 2.759 0.090
C -0.484 0.470 -1.433
O 1.650 0.976 -0.506
H 0.981 -1.930 -0.827
H 3.247 -0.234 -0.011
H 1.864 -0.572 1.756
H -0.657 3.231 -1.466
O 3.271 -1.131 0.341
B 2.080 -2.757 1.677
H -3.210 0.498 -1.657

### CC(C)(C)CC(=O)C[C@H](O)C(=O)O, C9H16O4

Rotational constants (GHz): 1.441, 0.475, 0.435

29
C9H16O4
O -0.711 -0.318 -2.699
C -0.952 -0.102 1.504
H 2.444 -1.145 -0.581
H -1.420 1.507 0.112
C -1.585 1.242 1.155
H -0.823 -1.403 3.240
H -0.864 0.321 3.633
C -1.529 -1.191 0.602
C 1.498 -0.736 -0.945
C 0.589 -0.028 1.375
H -1.398 -0.962 -0.455
C 1.080 0.361 0.009
C -1.259 -0.442 2.961
H 0.766 -1.541 -0.917
H 2.004 -1.061 -2.999
H 1.008 -1.000 1.648
H -1.178 2.041 1.775
H 2.434 1.421 -1.802
H -2.336 -0.503 3.113
H 1.352 1.528 -3.790
C 0.331 0.223 -2.950
H -2.600 -1.289 0.787
H 0.959 0.722 2.076
O 0.424 1.247 -3.800
O 1.172 1.531 -0.324
O 2.653 0.778 -2.493
H -2.662 1.193 1.324
H -1.068 -2.159 0.812
C 1.671 -0.235 -2.368